# Bond dissociation enthalpy by substituent, calculated (isolated molecules, 298.15 K, machine-learned potential, ±0.02 eV)

{"substituent": "aminomethyl", "molecule": "[N-]=[N+]=NC(=O)CC(=O)NCCN", "product": "[N-]=[N+]=NC(=O)[CH]C(=O)NCCN + [H]", "bond_dissociation_enthalpy_ev": 3.969}
{"substituent": "H", "molecule": "CNC(=O)CC(=O)N=[N+]=[N-]", "product": "CNC(=O)[CH]C(=O)N=[N+]=[N-] + [H]", "bond_dissociation_enthalpy_ev": 3.970}
{"substituent": "isopropyl", "molecule": "CC(C)CNC(=O)CC(=O)N=[N+]=[N-]", "product": "CC(C)CNC(=O)[CH]C(=O)N=[N+]=[N-] + [H]", "bond_dissociation_enthalpy_ev": 3.972}
{"substituent": "phenyl", "molecule": "[N-]=[N+]=NC(=O)CC(=O)NCc1ccccc1", "product": "[N-]=[N+]=NC(=O)[CH]C(=O)NCc1ccccc1 + [H]", "bond_dissociation_enthalpy_ev": 3.976}
{"substituent": "vinyl", "molecule": "C=CCNC(=O)CC(=O)N=[N+]=[N-]", "product": "C=CCNC(=O)[CH]C(=O)N=[N+]=[N-] + [H]", "bond_dissociation_enthalpy_ev": 3.977}
{"substituent": "bromo", "molecule": "[N-]=[N+]=NC(=O)CC(=O)NCBr", "product": "[N-]=[N+]=NC(=O)[CH]C(=O)NCBr + [H]", "bond_dissociation_enthalpy_ev": 3.984}
{"substituent": "formyl", "molecule": "[N-]=[N+]=NC(=O)CC(=O)NCC=O", "product": "[N-]=[N+]=NC(=O)[CH]C(=O)NCC=O + [H]", "bond_dissociation_enthalpy_ev": 4.014}

{"substituent": "bromo", "molecule": "CC(C)c1cccc(S(=O)(=O)NCBr)c1", "product": "CC(C)c1c[c]cc(S(=O)(=O)NCBr)c1 + [H]", "bond_dissociation_enthalpy_ev": 4.780}
{"substituent": "acetamido", "molecule": "CC(=O)NCNS(=O)(=O)c1cccc(C(C)C)c1", "product": "CC(=O)NCNS(=O)(=O)c1c[c]cc(C(C)C)c1 + [H]", "bond_dissociation_enthalpy_ev": 4.890}
{"substituent": "methoxy", "molecule": "COCNS(=O)(=O)c1cccc(C(C)C)c1", "product": "COCNS(=O)(=O)c1c[c]cc(C(C)C)c1 + [H]", "bond_dissociation_enthalpy_ev": 4.890}
{"substituent": "formyl", "molecule": "CC(C)c1cccc(S(=O)(=O)NCC=O)c1", "product": "CC(C)c1c[c]cc(S(=O)(=O)NCC=O)c1 + [H]", "bond_dissociation_enthalpy_ev": 4.891}
{"substituent": "mercapto", "molecule": "CC(C)c1cccc(S(=O)(=O)NCS)c1", "product": "CC(C)c1c[c]cc(S(=O)(=O)NCS)c1 + [H]", "bond_dissociation_enthalpy_ev": 4.892}
{"substituent": "hydroxymethyl", "molecule": "CC(C)c1cccc(S(=O)(=O)NCCO)c1", "product": "CC(C)c1c[c]cc(S(=O)(=O)NCCO)c1 + [H]", "bond_dissociation_enthalpy_ev": 4.893}
{"substituent": "isopropyl", "molecule": "CC(C)CNS(=O)(=O)c1cccc(C(C)C)c1", "product": "CC(C)CNS(=O)(=O)c1c[c]cc(C(C)C)c1 + [H]", "bond_dissociation_enthalpy_ev": 4.893}
{"substituent": "aminomethyl", "molecule": "CC(C)c1cccc(S(=O)(=O)NCCN)c1", "product": "CC(C)c1c[c]cc(S(=O)(=O)NCCN)c1 + [H]", "bond_dissociation_enthalpy_ev": 4.894}
{"substituent": "methoxycarbonyl", "molecule": "COC(=O)CNS(=O)(=O)c1cccc(C(C)C)c1", "product": "COC(=O)CNS(=O)(=O)c1c[c]cc(C(C)C)c1 + [H]", "bond_dissociation_enthalpy_ev": 4.894}
{"substituent": "vinyl", "molecule": "C=CCNS(=O)(=O)c1cccc(C(C)C)c1", "product": "C=CCNS(=O)(=O)c1c[c]cc(C(C)C)c1 + [H]", "bond_dissociation_enthalpy_ev": 4.894}
{"substituent": "dimethylamino", "molecule": "CC(C)c1cccc(S(=O)(=O)NCN(C)C)c1", "product": "CC(C)c1c[c]cc(S(=O)(=O)NCN(C)C)c1 + [H]", "bond_dissociation_enthalpy_ev": 4.894}
{"substituent": "tert-butyl", "molecule": "CC(C)c1cccc(S(=O)(=O)NCC(C)(C)C)c1", "product": "CC(C)c1c[c]cc(S(=O)(=O)NCC(C)(C)C)c1 + [H]", "bond_dissociation_enthalpy_ev": 4.895}
{"substituent": "ethyl", "molecule": "CCCNS(=O)(=O)c1cccc(C(C)C)c1", "product": "CCCNS(=O)(=O)c1c[c]cc(C(C)C)c1 + [H]", "bond_dissociation_enthalpy_ev": 4.896}
{"substituent": "ethynyl", "molecule": "C#CCNS(=O)(=O)c1cccc(C(C)C)c1", "product": "C#CCNS(=O)(=O)c1c[c]cc(C(C)C)c1 + [H]", "bond_dissociation_enthalpy_ev": 4.896}
{"substituent": "methyl", "molecule": "CCNS(=O)(=O)c1cccc(C(C)C)c1", "product": "CCNS(=O)(=O)c1c[c]cc(C(C)C)c1 + [H]", "bond_dissociation_enthalpy_ev": 4.896}
{"substituent": "cyclopropyl", "molecule": "CC(C)c1cccc(S(=O)(=O)NCC2CC2)c1", "product": "CC(C)c1c[c]cc(S(=O)(=O)NCC2CC2)c1 + [H]", "bond_dissociation_enthalpy_ev": 4.896}
{"substituent": "amino", "molecule": "CC(C)c1cccc(S(=O)(=O)NCN)c1", "product": "CC(C)c1c[c]cc(S(=O)(=O)NCN)c1 + [H]", "bond_dissociation_enthalpy_ev": 4.897}
{"substituent": "H", "molecule": "CNS(=O)(=O)c1cccc(C(C)C)c1", "product": "CNS(=O)(=O)c1c[c]cc(C(C)C)c1 + [H]", "bond_dissociation_enthalpy_ev": 4.897}
{"substituent": "acetoxy", "molecule": "CC(=O)OCNS(=O)(=O)c1cccc(C(C)C)c1", "product": "CC(=O)OCNS(=O)(=O)c1c[c]cc(C(C)C)c1 + [H]", "bond_dissociation_enthalpy_ev": 4.898}
{"substituent": "methylthio", "molecule": "CSCNS(=O)(=O)c1cccc(C(C)C)c1", "product": "CSCNS(=O)(=O)c1c[c]cc(C(C)C)c1 + [H]", "bond_dissociation_enthalpy_ev": 4.899}
{"substituent": "cyano", "molecule": "CC(C)c1cccc(S(=O)(=O)NCC#N)c1", "product": "CC(C)c1c[c]cc(S(=O)(=O)NCC#N)c1 + [H]", "bond_dissociation_enthalpy_ev": 4.900}
{"substituent": "fluoro", "molecule": "CC(C)c1cccc(S(=O)(=O)NCF)c1", "product": "CC(C)c1c[c]cc(S(=O)(=O)NCF)c1 + [H]", "bond_dissociation_enthalpy_ev": 4.901}
{"substituent": "chloro", "molecule": "CC(C)c1cccc(S(=O)(=O)NCCl)c1", "product": "CC(C)c1c[c]cc(S(=O)(=O)NCCl)c1 + [H]", "bond_dissociation_enthalpy_ev": 4.902}
{"substituent": "carboxy", "molecule": "CC(C)c1cccc(S(=O)(=O)NCC(=O)O)c1", "product": "CC(C)c1c[c]cc(S(=O)(=O)NCC(=O)O)c1 + [H]", "bond_dissociation_enthalpy_ev": 4.902}
{"substituent": "acetyl", "molecule": "CC(=O)CNS(=O)(=O)c1cccc(C(C)C)c1", "product": "CC(=O)CNS(=O)(=O)c1c[c]cc(C(C)C)c1 + [H]", "bond_dissociation_enthalpy_ev": 4.903}
{"substituent": "hydroxy", "molecule": "CC(C)c1cccc(S(=O)(=O)NCO)c1", "product": "CC(C)c1c[c]cc(S(=O)(=O)NCO)c1 + [H]", "bond_dissociation_enthalpy_ev": 4.904}
{"substituent": "nitro", "molecule": "CC(C)c1cccc(S(=O)(=O)NC[N+](=O)[O-])c1", "product": "CC(C)c1c[c]cc(S(=O)(=O)NC[N+](=O)[O-])c1 + [H]", "bond_dissociation_enthalpy_ev": 4.904}
{"substituent": "carbamoyl", "molecule": "CC(C)c1cccc(S(=O)(=O)NCC(N)=O)c1", "product": "CC(C)c1c[c]cc(S(=O)(=O)NCC(N)=O)c1 + [H]", "bond_dissociation_enthalpy_ev": 4.905}
{"substituent": "methylsulfonyl", "molecule": "CC(C)c1cccc(S(=O)(=O)NCS(C)(=O)=O)c1", "product": "CC(C)c1c[c]cc(S(=O)(=O)NCS(C)(=O)=O)c1 + [H]", "bond_dissociation_enthalpy_ev": 4.905}
{"substituent": "trifluoromethyl", "molecule": "CC(C)c1cccc(S(=O)(=O)NCC(F)(F)F)c1", "product": "CC(C)c1c[c]cc(S(=O)(=O)NCC(F)(F)F)c1 + [H]", "bond_dissociation_enthalpy_ev": 4.905}

{"substituent": "dimethylphosphino", "molecule": "CC(=O)CC(CC=O)P(C)C", "product": "[CH2]C(CC(C)=O)P(C)C + [CH]=O", "bond_dissociation_enthalpy_ev": 3.563}
{"substituent": "4-(trifluoromethyl)phenyl", "molecule": "CC(=O)CC(CC=O)c1ccc(C(F)(F)F)cc1", "product": "[CH2]C(CC(C)=O)c1ccc(C(F)(F)F)cc1 + [CH]=O", "bond_dissociation_enthalpy_ev": 3.615}
{"substituent": "formyl", "molecule": "CC(=O)CC(C=O)CC=O", "product": "[CH2]C(C=O)CC(C)=O + [CH]=O", "bond_dissociation_enthalpy_ev": 3.620}
{"substituent": "allyl", "molecule": "C=CCC(CC=O)CC(C)=O", "product": "[CH2]C(CC=C)CC(C)=O + [CH]=O", "bond_dissociation_enthalpy_ev": 3.622}
{"substituent": "methyl", "molecule": "CC(=O)CC(C)CC=O", "product": "[CH2]C(C)CC(C)=O + [CH]=O", "bond_dissociation_enthalpy_ev": 3.639}
{"substituent": "amino", "molecule": "CC(=O)CC(N)CC=O", "product": "[CH2]C(N)CC(C)=O + [CH]=O", "bond_dissociation_enthalpy_ev": 3.640}
{"substituent": "carboxymethyl", "molecule": "CC(=O)CC(CC=O)CC(=O)O", "product": "[CH2]C(CC(C)=O)CC(=O)O + [CH]=O", "bond_dissociation_enthalpy_ev": 3.657}
{"substituent": "H", "molecule": "CC(=O)CCCC=O", "product": "[CH2]CCC(C)=O + [CH]=O", "bond_dissociation_enthalpy_ev": 3.675}